Tautomers (calculated, isolated molecules, 298.15 K, machine-learned potential, ±0.03 eV):

tautomer A: tautomer B, ΔH (A to B) (eV), ΔG (A to B) (eV), B at equilibrium (%)
O=Cc1cccc(NC(=O)Cc2ccccc2)c1: O=Cc1cccc(NC(O)=Cc2ccccc2)c1, 0.937, 0.944, <1
O=Cc1cccc(NC(=O)Cc2ccccc2)c1: O=Cc1cccc(N=C(O)Cc2ccccc2)c1, 0.569, 0.572, <1
CCc1cccc2cc(NC(C)=O)[nH]c12: CCc1cccc2c1NC(=NC(C)=O)C2, 0.159, 0.174, <1
CCc1cccc2cc(NC(C)=O)[nH]c12: CCc1cccc2c1N=C(N=C(C)O)C2, 0.342, 0.375, <1
CCc1cccc2cc(NC(C)=O)[nH]c12: C=C(O)NC1=Nc2c(CC)cccc2C1, 0.963, 1.001, <1
CCc1cccc2cc(NC(C)=O)[nH]c12: CCc1cccc2cc(N=C(C)O)[nH]c12, 0.472, 0.494, <1